# Computed bonds broken and formed (gas phase, 298.15 K, bond dissociation enthalpies in kJ/mol, machine-learned potential, ±2 kJ/mol)

N#CCN=CCC1CC1 + chlorine, ClCl -> N#CCN=CCCl + chlorocyclopropane, ClC1CC1
Broken: C-C in N#CCN=CCC1CC1 368.6, Cl-Cl in chlorine, ClCl 242.0
Formed: C-Cl in N#CCN=CCCl 300.2, C-Cl in chlorocyclopropane, ClC1CC1 383.8
ΔH = 610.6 - 684.0 = -73.4 kJ/mol